Computed reaction enthalpies from bond strengths (isolated molecules, 298.15 K, bond dissociation enthalpies in kcal/mol, ±0.5 kcal/mol)

CC=NN + BrBr -> CBr + NN=CBr
Broken: C-C in CC=NN 93.8, Br-Br in BrBr 46.0
Formed: C-Br in CBr 70.2, C-Br in NN=CBr 76.5
ΔH = 139.8 - 146.7 = -6.9 kcal/mol

C#CCC1CN=NN1 + N -> C#CN + CC1CN=NN1
Broken: C-C in C#CCC1CN=NN1 125.9, N-H in N 107.2
Formed: C-N in C#CN 120.8, C-H in CC1CN=NN1 102.1
ΔH = 233.1 - 222.9 = 10.2 kcal/mol

NC1CCN(Cl)C1 + ClCl -> NCl + ClC1CCN(Cl)C1
Broken: N-C in NC1CCN(Cl)C1 84.9, Cl-Cl in ClCl 57.8
Formed: N-Cl in NCl 61.3, C-Cl in ClC1CCN(Cl)C1 82.2
ΔH = 142.7 - 143.5 = -0.8 kcal/mol

C1NC2CCC2N1 + CCl -> C + ClC1NC2CCC2N1
Broken: H-C in C1NC2CCC2N1 91.2, C-Cl in CCl 83.6
Formed: H-C in C 104.7, C-Cl in ClC1NC2CCC2N1 83.8
ΔH = 174.8 - 188.5 = -13.7 kcal/mol